Computed heats of reaction (gas phase, 298.15 K, ±0.7 kcal/mol)

reaction: type, heat of reaction (kcal/mol), ΔG (kcal/mol)
- CC(=O)OC1CC(=O)N(N(C)C)C1 + methane (C) -> ethane (CC) + CN(C)N1CC(OC=O)CC1=O: exchange of groups with methane, 10.3, 10.0
- CC(=O)OC1CC(=O)N(N(C)C)C1 + water (O) -> acetic acid (CC(=O)O) + CN(C)N1CC(O)CC1=O: hydrolysis of the C(=O)-O bond, 4.0, 2.5
- CC(=O)OC1CC(=O)N(N(C)C)C1 + chlorine (ClCl) -> CC(=O)OC1CC(=O)N(N(C)CCl)C1 + hydrogen chloride (Cl): chlorination of a saturated carbon, -30.7, -30.1
- CC(=O)OC1CC(=O)N(N(C)C)C1 + chlorine (ClCl) -> CN(C)N1CC(OC(=O)CCl)CC1=O + hydrogen chloride (Cl): chlorination of a saturated carbon, -22.2, -21.1
- CC(=O)OC1CC(=O)N(N)C1 + water (O) -> acetic acid (CC(=O)O) + NN1CC(O)CC1=O: hydrolysis of the C(=O)-O bond, 3.9, 2.6
- CC(=O)OC1CC(=O)N(N)C1 + chlorine (ClCl) -> CC(=O)OC1CC(=O)N(N)C1Cl + hydrogen chloride (Cl): chlorination of a saturated carbon, -31.9, -31.4
- CC(=O)OC1CC(=O)N(N)C1 + methane (C) -> ethane (CC) + NN1CC(OC=O)CC1=O: exchange of groups with methane, 10.3, 10.1
- CC(=O)OC1CC(=O)N(N)C1 + chlorine (ClCl) -> CC(=O)OC1(Cl)CC(=O)N(N)C1 + hydrogen chloride (Cl): chlorination of a saturated carbon, -27.7, -26.8